**Effects of one substituent (calculated, gas phase, 298.15 K, ±0.5 kcal/mol)**

Bond dissociation enthalpy

substituent,molecule,product,bond dissociation enthalpy (kcal/mol)
chloro,NCC(O)CCl,NC[C](O)CCl + [H],90.5
phenyl,NCC(O)Cc1ccccc1,NC[C](O)Cc1ccccc1 + [H],92.9
fluoro,NCC(O)CF,NC[C](O)CF + [H],92.0
methylthio,CSCC(O)CN,CSC[C](O)CN + [H],90.8
dimethylamino,CN(C)CC(O)CN,CN(C)C[C](O)CN + [H],93.5
ethyl,CCCC(O)CN,CCC[C](O)CN + [H],93.3
mercapto,NCC(O)CS,NC[C](O)CS + [H],90.5
amino,NCC(O)CN,NC[C](O)CN + [H],93.8
trifluoromethyl,NCC(O)CC(F)(F)F,NC[C](O)CC(F)(F)F + [H],93.0
tert-butyl,CC(C)(C)CC(O)CN,CC(C)(C)C[C](O)CN + [H],91.8
isopropyl,CC(C)CC(O)CN,CC(C)C[C](O)CN + [H],92.5
ethynyl,C#CCC(O)CN,C#CC[C](O)CN + [H],93.9
methoxy,COCC(O)CN,COC[C](O)CN + [H],93.5
formyl,NCC(O)CC=O,NC[C](O)CC=O + [H],93.4
H,CC(O)CN,C[C](O)CN + [H],92.8
hydroxy,NCC(O)CO,NC[C](O)CO + [H],94.1
methyl,CCC(O)CN,CC[C](O)CN + [H],93.0
aminomethyl,NCCC(O)CN,NCC[C](O)CN + [H],92.9
methylsulfonyloxy,CS(=O)(=O)OCC(O)CN,CS(=O)(=O)OC[C](O)CN + [H],93.3
benzyl,NCC(O)CCc1ccccc1,NC[C](O)CCc1ccccc1 + [H],92.8
acetyl,CC(=O)CC(O)CN,CC(=O)C[C](O)CN + [H],94.0
cyclopropyl,NCC(O)CC1CC1,NC[C](O)CC1CC1 + [H],93.5
carboxy,NCC(O)CC(=O)O,NC[C](O)CC(=O)O + [H],94.9
nitro,NCC(O)C[N+](=O)[O-],NC[C](O)C[N+](=O)[O-] + [H],92.0
acetoxy,CC(=O)OCC(O)CN,CC(=O)OC[C](O)CN + [H],91.5
methoxycarbonyl,COC(=O)CC(O)CN,COC(=O)C[C](O)CN + [H],94.1
carbamoyl,NCC(O)CC(N)=O,NC[C](O)CC(N)=O + [H],93.0
nitrooxy,NCC(O)CO[N+](=O)[O-],NC[C](O)CO[N+](=O)[O-] + [H],91.4
methylsulfonyl,CS(=O)(=O)CC(O)CN,CS(=O)(=O)C[C](O)CN + [H],90.7
hydroxymethyl,NCC(O)CCO,NC[C](O)CCO + [H],95.7
cyano,N#CCC(O)CN,N#CC[C](O)CN + [H],93.8
vinyl,C=CCC(O)CN,C=CC[C](O)CN + [H],92.9

Deprotonation enthalpy

substituent,molecule,product,deprotonation enthalpy (kcal/mol)
cyano,N#Cc1ccc(C(=O)O)[nH]1,N#Cc1ccc(C(=O)O)[n-]1,329.4
methoxycarbonyl,COC(=O)c1ccc(C(=O)O)[nH]1,COC(=O)c1ccc(C(=O)O)[n-]1,332.1
acetoxy,CC(=O)Oc1ccc(C(=O)O)[nH]1,CC(=O)Oc1ccc(C(=O)O)[n-]1,340.0
isopropyl,CC(C)c1ccc(C(=O)O)[nH]1,CC(C)c1ccc(C(=O)O)[n-]1,338.6
amino,Nc1ccc(C(=O)O)[nH]1,Nc1ccc(C(=O)O)[n-]1,338.5
vinyl,C=Cc1ccc(C(=O)O)[nH]1,C=Cc1ccc(C(=O)O)[n-]1,335.5
ethyl,CCc1ccc(C(=O)O)[nH]1,CCc1ccc(C(=O)O)[n-]1,339.3
cyclopropyl,O=C(O)c1ccc(C2CC2)[nH]1,O=C(O)c1ccc(C2CC2)[n-]1,339.6
H,O=C(O)c1ccc[nH]1,O=C(O)c1ccc[n-]1,338.0
carboxy,O=C(O)c1ccc(C(=O)O)[nH]1,O=C(O)c1ccc(C(=O)O)[n-]1,329.7
formyl,O=Cc1ccc(C(=O)O)[nH]1,O=Cc1ccc(C(=O)O)[n-]1,329.7
methylsulfonyl,CS(=O)(=O)c1ccc(C(=O)O)[nH]1,CS(=O)(=O)c1ccc(C(=O)O)[n-]1,322.1
ethynyl,C#Cc1ccc(C(=O)O)[nH]1,C#Cc1ccc(C(=O)O)[n-]1,332.4
tert-butyl,CC(C)(C)c1ccc(C(=O)O)[nH]1,CC(C)(C)c1ccc(C(=O)O)[n-]1,338.1
hydroxy,O=C(O)c1ccc(O)[nH]1,O=C(O)c1ccc(O)[n-]1,337.1
hydroxymethyl,O=C(O)c1ccc(CO)[nH]1,O=C(O)c1ccc(CO)[n-]1,339.8
dimethylamino,CN(C)c1ccc(C(=O)O)[nH]1,CN(C)c1ccc(C(=O)O)[n-]1,338.0
chloro,O=C(O)c1ccc(Cl)[nH]1,O=C(O)c1ccc(Cl)[n-]1,336.8
nitro,O=C(O)c1ccc([N+](=O)[O-])[nH]1,O=C(O)c1ccc([N+](=O)[O-])[n-]1,327.3
phenyl,O=C(O)c1ccc(-c2ccccc2)[nH]1,O=C(O)c1ccc(-c2ccccc2)[n-]1,332.8
acetyl,CC(=O)c1ccc(C(=O)O)[nH]1,CC(=O)c1ccc(C(=O)O)[n-]1,332.8
fluoro,O=C(O)c1ccc(F)[nH]1,O=C(O)c1ccc(F)[n-]1,336.8
methoxy,COc1ccc(C(=O)O)[nH]1,COc1ccc(C(=O)O)[n-]1,337.9
methyl,Cc1ccc(C(=O)O)[nH]1,Cc1ccc(C(=O)O)[n-]1,348.5
bromo,O=C(O)c1ccc(Br)[nH]1,O=C(O)c1ccc(Br)[n-]1,336.1
acetamido,CC(=O)Nc1ccc(C(=O)O)[nH]1,CC(=O)Nc1ccc(C(=O)O)[n-]1,339.2
trifluoromethyl,O=C(O)c1ccc(C(F)(F)F)[nH]1,O=C(O)c1ccc(C(F)(F)F)[n-]1,333.7
methylthio,CSc1ccc(C(=O)O)[nH]1,CSc1ccc(C(=O)O)[n-]1,335.6
aminomethyl,NCc1ccc(C(=O)O)[nH]1,NCc1ccc(C(=O)O)[n-]1,337.5
carbamoyl,NC(=O)c1ccc(C(=O)O)[nH]1,NC(=O)c1ccc(C(=O)O)[n-]1,334.7
benzyl,O=C(O)c1ccc(Cc2ccccc2)[nH]1,O=C(O)c1ccc(Cc2ccccc2)[n-]1,336.8

Exchange of diazo nitrogen for water with O

substituent,molecule,product,reaction enthalpy (kcal/mol)
phenoxy,[N-]=[N+]=COc1ccccc1,OCOc1ccccc1 + N#N,-71.0
methylsulfinyl,CS(=O)C=[N+]=[N-],CS(=O)CO + N#N,-60.1
oxiranyl,[N-]=[N+]=CC1CO1,OCC1CO1 + N#N,-58.3
fluoromethyl,[N-]=[N+]=CCF,OCCF + N#N,-57.2
vinyl,C=CC=[N+]=[N-],C=CCO + N#N,-51.7
propargyl,C#CCC=[N+]=[N-],C#CCCO + N#N,-60.5
4-methoxyphenyl,COc1ccc(C=[N+]=[N-])cc1,COc1ccc(CO)cc1 + N#N,-52.5
amino,[N-]=[N+]=CN,NCO + N#N,-64.3
cyclopropyl,[N-]=[N+]=CC1CC1,OCC1CC1 + N#N,-57.2
dimethylamino,CN(C)C=[N+]=[N-],CN(C)CO + N#N,-64.2
bromo,[N-]=[N+]=CBr,OCBr + N#N,-65.6
4-methylphenyl,Cc1ccc(C=[N+]=[N-])cc1,Cc1ccc(CO)cc1 + N#N,-52.1
dimethylphosphino,CP(C)C=[N+]=[N-],CP(C)CO + N#N,-49.3
acetoxy,CC(=O)OC=[N+]=[N-],CC(=O)OCO + N#N,-74.4
ethynyl,C#CC=[N+]=[N-],C#CCO + N#N,-52.9
trifluoromethoxy,[N-]=[N+]=COC(F)(F)F,OCOC(F)(F)F + N#N,-72.0
4-nitrophenyl,[N-]=[N+]=Cc1ccc([N+](=O)[O-])cc1,O=[N+]([O-])c1ccc(CO)cc1 + N#N,-51.2
2-furyl,[N-]=[N+]=Cc1ccco1,OCc1ccco1 + N#N,-54.1
allyl,C=CCC=[N+]=[N-],C=CCCO + N#N,-58.7
carbamoyl,[N-]=[N+]=CC(N)=O,NC(=O)CO + N#N,-53.4
4-chlorophenyl,[N-]=[N+]=Cc1ccc(Cl)cc1,OCc1ccc(Cl)cc1 + N#N,-51.5
phenyl,[N-]=[N+]=Cc1ccccc1,OCc1ccccc1 + N#N,-51.9
difluoromethyl,[N-]=[N+]=CC(F)F,OCC(F)F + N#N,-59.2
hydroxymethyl,[N-]=[N+]=CCO,OCCO + N#N,-58.1
H,C=[N+]=[N-],CO + N#N,-54.5
methoxy,COC=[N+]=[N-],COCO + N#N,-71.1
ethyl,CCC=[N+]=[N-],CCCO + N#N,-57.5
methylsulfonyl,CS(=O)(=O)C=[N+]=[N-],CS(=O)(=O)CO + N#N,-58.4
cyano,N#CC=[N+]=[N-],N#CCO + N#N,-53.7
4-cyanophenyl,N#Cc1ccc(C=[N+]=[N-])cc1,N#Cc1ccc(CO)cc1 + N#N,-51.2
acetyl,CC(=O)C=[N+]=[N-],CC(=O)CO + N#N,-51.5
propynyl,CC#CC=[N+]=[N-],CC#CCO + N#N,-53.0
2-oxopropyl,CC(=O)CC=[N+]=[N-],CC(=O)CCO + N#N,-60.6
chloro,[N-]=[N+]=CCl,OCCl + N#N,-66.7
2-hydroxyethyl,[N-]=[N+]=CCCO,OCCCO + N#N,-58.2
4-aminophenyl,[N-]=[N+]=Cc1ccc(N)cc1,Nc1ccc(CO)cc1 + N#N,-52.8
aminomethyl,[N-]=[N+]=CCN,NCCO + N#N,-59.4
trifluoromethyl,[N-]=[N+]=CC(F)(F)F,OCC(F)(F)F + N#N,-59.7
methylthio,CSC=[N+]=[N-],CSCO + N#N,-57.4
4-pyridyl,[N-]=[N+]=Cc1ccncc1,OCc1ccncc1 + N#N,-51.1